## Electron affinities of radicals (computed, isolated molecules, 298.15 K, ±0.03 eV)

| radical | anion | electron affinity (eV) |
| --- | --- | --- |
| O=[N+]([O-])c1ccc(C2=N[N]CC2)cc1 | O=[N+]([O-])c1ccc(C2=N[N-]CC2)cc1 | 2.460 |